Calculated forces (±0.2 kcal/mol/Å), one bond to hydrogen stretched or pressed. Atoms in the order of the SMILES, hydrogens last

molecule,bond,relaxed length (Å),length (Å),"force on H, away from its neighbour (kcal/mol/Å)",energy above the relaxed shape (kcal/mol)
O=C(O)C[C@@H]1CCO1,O3–H9,0.976,0.898,106.0,3.8